Enthalpies of homolysis, computed (gas phase, 298.15 K, ±2 kJ/mol)

CP(C)NC(=O)Nc1ccccc1

bond: radicals formed | enthalpy of homolysis (kJ/mol)
- C-P: [CH3] + C[P]NC(=O)Nc1ccccc1 | 305.9
- C-N: CP(C)N[C]=O + [NH]c1ccccc1 | 340.6
- N-P: C[P]C + [NH]C(=O)Nc1ccccc1 | 357.8
- C-N: CP(C)[NH] + O=[C]Nc1ccccc1 | 358.0
- N-H: CP(C)[N]C(=O)Nc1ccccc1 + [H] | 378.0
- N-H: CP(C)NC(=O)[N]c1ccccc1 + [H] | 390.6
- C-H: [CH2]P(C)NC(=O)Nc1ccccc1 + [H] | 409.7
- C-N: CP(C)NC([NH])=O + [c]1ccccc1 | 448.3
- C-H: CP(C)NC(=O)Nc1c[c]ccc1 + [H] | 470.4
- C-H: CP(C)NC(=O)Nc1[c]cccc1 + [H] | 473.1
- C-H: CP(C)NC(=O)Nc1cc[c]cc1 + [H] | 474.5

OCC1CCC(c2ccccc2)CC1

- C-C: [CH2]O + [CH]1CCC(c2ccccc2)CC1 | 359.7
- C-H: OCC1CC[C](c2ccccc2)CC1 + [H] | 370.5
- C-O: [OH] + [CH2]C1CCC(c2ccccc2)CC1 | 393.8
- C-H: O[CH]C1CCC(c2ccccc2)CC1 + [H] | 398.2
- C-H: OC[C]1CCC(c2ccccc2)CC1 + [H] | 408.5
- C-H: OCC1C[CH]C(c2ccccc2)CC1 + [H] | 413.9
- C-H: OCC1[CH]CC(c2ccccc2)CC1 + [H] | 415.3
- C-C: OCC1CC[CH]CC1 + [c]1ccccc1 | 426.9
- O-H: [O]CC1CCC(c2ccccc2)CC1 + [H] | 436.9
- C-H: OCC1CCC(c2[c]cccc2)CC1 + [H] | 468.2
- C-H: OCC1CCC(c2c[c]ccc2)CC1 + [H] | 470.1
- C-H: OCC1CCC(c2cc[c]cc2)CC1 + [H] | 472.1

CC(C(F)(F)F)S(=O)(=O)c1cnc(OC(F)(F)F)[nH]1

- C-S: C[CH]C(F)(F)F + O=[S](=O)c1cnc(OC(F)(F)F)[nH]1 | 280.2
- C-O: CC(C(F)(F)F)S(=O)(=O)c1cnc([O])[nH]1 + F[C](F)F | 299.3
- C-S: CC([S](=O)=O)C(F)(F)F + FC(F)(F)Oc1nc[c][nH]1 | 374.0
- C-C: C[CH]S(=O)(=O)c1cnc(OC(F)(F)F)[nH]1 + F[C](F)F | 388.3
- N-H: CC(C(F)(F)F)S(=O)(=O)C1=CN=C(OC(F)(F)F)[N]1 + [H] | 391.7
- C-C: [CH3] + O=S(=O)([CH]C(F)(F)F)c1cnc(OC(F)(F)F)[nH]1 | 393.0
- C-H: C[C](C(F)(F)F)S(=O)(=O)c1cnc(OC(F)(F)F)[nH]1 + [H] | 414.6
- C-H: [CH2]C(C(F)(F)F)S(=O)(=O)c1cnc(OC(F)(F)F)[nH]1 + [H] | 427.9
- C-O: CC(C(F)(F)F)S(=O)(=O)c1cn[c][nH]1 + [O]C(F)(F)F | 476.4
- C-H: CC(C(F)(F)F)S(=O)(=O)c1[c]nc(OC(F)(F)F)[nH]1 + [H] | 499.4
- C-F: CC([C](F)F)S(=O)(=O)c1cnc(OC(F)(F)F)[nH]1 + [F] | 521.4
- C-F: CC(C(F)(F)F)S(=O)(=O)c1cnc(O[C](F)F)[nH]1 + [F] | 531.1

C#Cc1ncccc1C=C

- C-H: C#Cc1ncccc1[C]=C + [H] | 429.9
- C-H: C#Cc1n[c]ccc1C=C + [H] | 449.7
- C-H: C#Cc1ncc[c]c1C=C + [H] | 467.5
- C-H: [CH]=Cc1cccnc1C#C + [H] | 468.9
- C-H: C#Cc1nc[c]cc1C=C + [H] | 474.3
- C-C: C#Cc1[c]cccn1 + [CH]=C | 489.3
- C-H: [C]#Cc1ncccc1C=C + [H] | 551.7
- C-C: [C]#C + C=Cc1[c]nccc1 | 552.1

CC(C)C1CNC1=O

- C-C: [CH3] + C[CH]C1CNC1=O | 368.1
- C-C: C[CH]C + O=C1[CH]CN1 | 375.9
- C-H: C[C](C)C1CNC1=O + [H] | 404.0
- C-H: CC(C)C1[CH]NC1=O + [H] | 410.0
- C-H: CC(C)[C]1CNC1=O + [H] | 410.5
- C-H: [CH2]C(C)C1CNC1=O + [H] | 427.1
- N-H: CC(C)C1C[N]C1=O + [H] | 452.5

COC(=O)C1CC(C=O)CCC1=O

- C-C: COC(=O)C1C[CH]CCC1=O + [CH]=O | 344.4
- C-C: CO[C]=O + O=CC1C[CH]C(=O)CC1 | 350.8
- C-H: COC(=O)C1C[C](C=O)CCC1=O + [H] | 367.6
- C-O: [CH3] + [O]C(=O)C1CC(C=O)CCC1=O | 373.7
- C-H: COC(=O)C1CC([C]=O)CCC1=O + [H] | 376.5
- C-H: COC(=O)C1CC(C=O)C[CH]C1=O + [H] | 385.3
- C-H: COC(=O)[C]1CC(C=O)CCC1=O + [H] | 387.5
- C-H: COC(=O)C1CC(C=O)[CH]CC1=O + [H] | 413.6
- C-H: COC(=O)C1[CH]C(C=O)CCC1=O + [H] | 418.3
- C-H: [CH2]OC(=O)C1CC(C=O)CCC1=O + [H] | 418.7
- C-O: C[O] + O=[C]C1CC(C=O)CCC1=O | 426.0

OCc1cccc(C2CC2)c1

- C-O: [OH] + [CH2]c1cccc(C2CC2)c1 | 340.7
- C-H: O[CH]c1cccc(C2CC2)c1 + [H] | 353.1
- C-H: OCc1cccc([C]2CC2)c1 + [H] | 408.7
- C-C: [CH2]O + [c]1cccc(C2CC2)c1 | 414.5
- O-H: [O]Cc1cccc(C2CC2)c1 + [H] | 439.0
- C-H: OCc1cccc(C2[CH]C2)c1 + [H] | 452.8
- C-H: OCc1cc[c]c(C2CC2)c1 + [H] | 470.5
- C-H: OCc1c[c]cc(C2CC2)c1 + [H] | 470.7
- C-C: OCc1c[c]ccc1 + [CH]1CC1 | 471.0
- C-H: OCc1[c]c(C2CC2)ccc1 + [H] | 471.9
- C-H: OCc1[c]ccc(C2CC2)c1 + [H] | 473.2